Computed positions (bohr), relaxed positions (bohr), forces (hartree/bohr, ±0.00018) and work on the way back, half of force times distance (hartree), distorted molecules. Atoms in the order of the SMILES, hydrogens last

# CC(C)(C)C(=O)CC(=O)CO

25
positions, relaxed positions, forces, work
C -1.560 -3.393 -2.274 -1.658 -3.448 -2.421 -0.1053 -0.0715 -0.1102 0.0152
C 0.559 -1.870 -1.864 0.618 -1.836 -1.641 0.0245 0.0305 0.1593 0.0190
C 2.196 -2.988 0.841 2.035 -3.111 0.542 -0.0265 0.0282 -0.0503 0.0079
C 2.427 -1.501 -3.674 2.382 -1.484 -3.886 0.0087 0.0165 -0.1445 0.0153
C -0.353 0.573 -0.738 -0.307 0.725 -0.729 -0.0213 0.0837 -0.0319 0.0057
O 0.090 2.631 -1.873 0.395 2.688 -1.702 0.0147 -0.0356 0.0132 0.0024
C -2.173 1.051 1.416 -2.107 0.813 1.516 0.1379 -0.1353 0.0715 0.0242
C -0.693 2.376 3.927 -0.827 2.144 3.720 -0.1843 0.0316 -0.3502 0.0449
O -0.171 1.081 5.298 -0.031 0.974 5.512 0.1398 -0.2873 0.3483 0.0624
C -0.450 4.729 3.563 -0.516 5.000 3.571 -0.1220 0.2579 0.0297 0.0391
O -1.859 6.086 1.614 -1.829 6.161 1.581 -0.0366 0.0119 0.1237 -0.0021
H -2.828 -2.593 -3.994 -2.722 -2.544 -3.936 0.0277 -0.0024 0.0312 0.0023
H -1.227 -5.263 -3.338 -0.986 -5.267 -3.112 0.0086 0.0197 0.0255 0.0039
H -3.168 -3.789 -1.022 -2.934 -3.807 -0.849 0.0217 0.0072 0.0155 0.0038
H 0.846 -3.317 2.378 0.845 -3.380 2.199 0.0118 0.0164 0.0024 -0.0007
H 3.812 -1.621 0.860 3.673 -1.999 1.109 -0.0161 -0.0178 0.0187 0.0068
H 2.702 -4.799 0.184 2.699 -4.960 -0.079 0.0174 -0.0211 -0.0060 0.0025
H 3.021 -3.255 -4.569 3.032 -3.327 -4.540 0.0019 -0.0062 0.0050 0.0003
H 4.072 -0.414 -3.398 4.020 -0.354 -3.372 0.0155 0.0124 0.0237 0.0003
H 1.622 -0.373 -5.548 1.427 -0.535 -5.441 0.0109 -0.0261 0.0455 0.0035
H -3.595 1.865 0.829 -3.752 1.911 0.940 -0.1375 0.0937 -0.0636 0.0094
H -2.846 -0.771 2.209 -2.667 -1.054 2.144 0.0062 0.0084 0.0011 -0.0007
H 1.348 5.137 3.581 1.516 5.376 3.500 0.0985 0.0391 0.0041 0.0128
H -1.635 5.629 5.362 -1.225 5.775 5.340 0.0441 -0.0172 -0.0318 0.0081
H -1.029 5.591 0.298 -1.081 5.545 0.032 0.0597 -0.0366 -0.1298 0.0166

Sum of the work: 0.3028 hartree. Energy above the relaxed shape: 0.2892 hartree

# C=C(C)C[C@](N)(O)OC

22
positions, relaxed positions, forces, work
C 3.022 -2.783 -2.758 2.954 -2.847 -2.728 -0.0160 -0.0656 0.0393 0.0032
C 2.261 -0.612 -1.842 2.288 -0.586 -1.820 0.0023 0.0326 0.0018 0.0005
C 2.740 1.762 -3.272 2.753 1.806 -3.265 0.0141 0.0243 0.0062 0.0006
C 1.084 -0.331 0.691 1.061 -0.359 0.735 -0.0244 -0.0099 0.0062 0.0006
C -1.877 -0.096 0.634 -1.834 -0.129 0.647 0.0301 -0.0036 -0.0017 0.0007
N -3.154 -2.081 -0.729 -3.115 -2.080 -0.748 0.0106 -0.0016 -0.0126 0.0003
O -2.318 2.302 -0.453 -2.386 2.215 -0.452 -0.0432 -0.0209 -0.0041 0.0024
O -2.863 -0.335 3.055 -2.883 -0.330 3.085 -0.0145 -0.0037 -0.0016 0.0001
C -2.171 1.505 4.802 -2.054 1.512 4.842 0.0553 -0.0192 0.0096 0.0034
H 3.861 -3.023 -4.531 3.833 -3.035 -4.565 0.0112 0.0004 -0.0233 0.0002
H 2.685 -4.623 -1.612 2.661 -4.556 -1.645 0.0080 0.0336 -0.0207 0.0014
H 1.036 2.855 -3.597 0.996 2.831 -3.564 -0.0036 -0.0009 0.0015 0.0001
H 3.647 1.456 -5.090 3.634 1.413 -5.082 0.0014 -0.0033 0.0007 0.0001
H 4.004 3.027 -2.115 4.000 3.050 -2.190 -0.0106 -0.0115 -0.0111 0.0003
H 1.457 -2.005 1.787 1.482 -2.025 1.872 0.0022 -0.0077 0.0060 0.0004
H 1.761 1.268 1.774 1.806 1.297 1.709 0.0060 0.0055 -0.0041 0.0003
H -3.356 -3.637 0.405 -3.396 -3.587 0.390 0.0019 0.0112 -0.0051 0.0003
H -2.024 -2.573 -2.237 -2.054 -2.624 -2.243 -0.0106 0.0010 0.0092 0.0001
H -4.141 2.119 -0.909 -4.137 2.105 -0.939 0.0262 0.0112 0.0033 -0.0001
H -0.207 1.043 5.592 -0.174 1.073 5.566 -0.0243 0.0070 -0.0071 -0.0002
H -2.055 3.327 3.996 -2.047 3.389 3.998 -0.0034 0.0211 -0.0096 0.0006
H -3.451 1.442 6.316 -3.392 1.467 6.397 -0.0185 -0.0001 0.0175 0.0002

Sum of the work: 0.0155 hartree. Energy above the relaxed shape: 0.0158 hartree

# CC(=O)C[C@H]1C(=O)NC(=O)[C@@H]1P(C)C

28
positions, relaxed positions, forces, work
C 2.168 -7.331 -1.002 2.113 -7.385 -1.078 -0.0027 0.0006 -0.0690 0.0027
C 1.199 -4.840 0.017 1.127 -4.915 -0.080 -0.0216 -0.0400 -0.1002 0.0071
O 1.653 -4.191 2.051 1.577 -4.189 2.046 0.0198 0.0352 0.0926 -0.0009
C -0.482 -3.346 -1.777 -0.504 -3.376 -1.855 0.0182 -0.0178 -0.0392 0.0016
C -1.356 -0.961 -0.695 -1.500 -0.961 -0.668 -0.0710 0.0350 0.0272 0.0055
C -3.024 -1.512 1.702 -3.027 -1.498 1.705 0.0061 -0.0070 0.0143 0.0000
O -4.609 -3.197 1.934 -4.653 -3.075 1.955 0.0257 0.0346 -0.0031 0.0015
N -2.273 0.266 3.578 -2.268 0.209 3.522 -0.0218 -0.0289 0.0065 0.0006
C 0.000 1.549 3.098 -0.129 1.577 2.881 -0.1302 -0.1372 -0.1796 0.0260
O 0.916 2.932 4.334 0.968 2.985 4.299 0.1153 0.1507 0.1501 0.0044
C 0.506 1.073 0.194 0.487 0.996 0.146 -0.0012 -0.0139 0.0116 0.0003
P 0.516 3.774 -1.998 0.478 3.784 -1.998 -0.0201 0.0074 0.0017 0.0004
C 3.015 5.731 -0.733 3.064 5.662 -0.672 0.0294 -0.0304 0.0148 0.0022
C -2.278 5.554 -0.688 -2.240 5.533 -0.726 0.0237 -0.0680 0.0439 0.0003
H 0.518 -8.614 -1.443 0.530 -8.663 -1.402 0.0192 0.0120 0.0086 0.0000
H 3.277 -7.143 -2.995 3.057 -7.108 -2.889 -0.0281 0.0013 0.0465 0.0056
H 3.461 -8.102 0.295 3.405 -8.222 0.276 0.0116 -0.0146 0.0172 0.0004
H 0.609 -2.904 -3.542 0.583 -2.942 -3.558 -0.0034 -0.0064 0.0138 0.0001
H -2.049 -4.562 -2.504 -2.080 -4.564 -2.456 0.0093 0.0090 0.0122 0.0001
H -2.884 -0.075 -1.962 -2.826 -0.111 -2.008 0.0243 -0.0108 0.0099 0.0007
H -3.046 0.224 5.370 -2.949 0.179 5.298 0.0077 -0.0015 -0.0181 0.0011
H 2.321 0.220 0.168 2.394 0.216 0.098 0.0244 -0.0036 -0.0040 0.0010
H 2.779 6.033 1.299 2.848 5.957 1.352 0.0028 0.0007 -0.0033 0.0000
H 3.122 7.474 -1.692 3.105 7.477 -1.645 -0.0021 0.0218 -0.0121 -0.0002
H 4.889 4.744 -1.090 4.854 4.711 -1.033 -0.0219 0.0110 0.0066 0.0004
H -1.945 5.938 1.360 -2.018 5.970 1.276 -0.0062 -0.0032 -0.0149 0.0008
H -3.989 4.462 -0.985 -3.976 4.459 -1.006 -0.0016 -0.0036 0.0041 0.0000
H -2.503 7.176 -1.622 -2.425 7.293 -1.777 -0.0056 0.0675 -0.0380 0.0067

Sum of the work: 0.0681 hartree. Energy above the relaxed shape: 0.0657 hartree

# C[C@H](S)C(=O)O

12
positions, relaxed positions, forces, work
C 1.626 -0.756 -1.825 1.889 -0.777 -1.915 0.0965 0.0561 -0.0401 0.0139
C 0.324 -0.814 0.773 0.300 -0.903 0.466 -0.0683 -0.0511 -0.1735 0.0297
S -2.506 -3.011 0.460 -2.367 -3.059 0.170 -0.0011 0.0203 -0.0152 0.0016
C -0.646 1.471 1.153 -0.741 1.656 1.178 -0.0659 0.1361 0.1308 0.0174
O -1.423 2.770 -0.413 -1.434 3.230 -0.309 -0.0265 0.0525 -0.0804 0.0080
O -1.042 2.359 3.683 -0.839 1.980 3.696 0.0919 -0.1390 -0.0229 0.0355
H 0.962 0.354 -3.603 0.783 -0.001 -3.463 -0.0067 -0.0166 0.0447 0.0067
H 3.663 0.462 -1.330 3.526 0.440 -1.625 -0.0539 -0.0233 -0.0122 0.0057
H 2.686 -2.322 -2.750 2.534 -2.660 -2.425 -0.0232 -0.0104 0.0242 0.0075
H 1.331 -1.883 1.670 1.370 -1.644 2.057 0.1155 -0.0947 0.1287 0.0158
H -3.229 -1.657 -1.642 -3.406 -1.869 -1.807 -0.0012 -0.0136 0.0139 0.0004
H -1.913 3.669 4.242 -1.617 3.608 3.977 -0.0571 0.0837 0.0020 -0.0113

Sum of the work: 0.1310 hartree. Energy above the relaxed shape: 0.1400 hartree